Calculated bond lengths and angles (gas phase, atoms numbered as in the SMILES, hydrogens last):

Cc1ccc(-c2ccnc(N)n2)cc1

bond	length (Å)
C1-C2	1.502
C2:C3	1.394
C3:C4	1.389
C4:C5	1.395
C5-C6	1.478
C6:C7	1.396
C7:C8	1.384
C8:N9	1.331
N9:C10	1.340
C10-N11	1.365
C10:N12	1.337
C5:C13	1.396
C13:C14	1.387
C14:C2	1.396
N12:C6	1.336

angle	value (degrees)
C1-C2-C3	121.1
C1-C2-C14	120.8
C3-C2-C14	118.1
C2-C3-C4	121.0
C3-C4-C5	120.6
C4-C5-C6	121.5
C4-C5-C13	118.6
C6-C5-C13	119.9
C5-C6-C7	122.2
C5-C6-N12	116.9
C7-C6-N12	121.0
C6-C7-C8	116.8
C7-C8-N9	123.4
C8-N9-C10	115.0

NCc1cccc(C(=O)NCC=O)c1

bond	length (Å)
N1-C2	1.459
C2-C3	1.509
C3:C4	1.393
C4:C5	1.391
C5:C6	1.388
C6:C7	1.393
C7-C8	1.495
C8=O9	1.221
C8-N10	1.359
N10-C11	1.433
C11-C12	1.500
C12=O13	1.207
C7:C14	1.394
C14:C3	1.393

angle	value (degrees)
N1-C2-C3	111.7
C2-C3-C4	120.1
C2-C3-C14	120.9
C4-C3-C14	118.9
C3-C4-C5	120.7
C4-C5-C6	120.1
C5-C6-C7	119.7
C6-C7-C8	117.4
C6-C7-C14	120.0
C8-C7-C14	122.6
C7-C8-O9	122.2
C7-C8-N10	116.2
O9-C8-N10	121.5
C8-N10-C11	120.0

C[C@H]1CCCC[C@H]1c1ccccc1

bond	length (Å)
C1-C2	1.526
C2-C3	1.532
C3-C4	1.526
C4-C5	1.525
C5-C6	1.525
C6-C7	1.529
C7-C8	1.510
C8:C9	1.397
C9:C10	1.389
C10:C11	1.391
C11:C12	1.389
C12:C13	1.392
C7-C2	1.546
C13:C8	1.395

angle	value (degrees)
C1-C2-C3	111.9
C1-C2-C7	113.2
C3-C2-C7	109.4
C2-C3-C4	112.5
C3-C4-C5	110.8
C4-C5-C6	111.0
C5-C6-C7	110.7
C6-C7-C8	114.3
C6-C7-C2	111.3
C8-C7-C2	111.5
C7-C8-C9	119.0
C7-C8-C13	122.9
C9-C8-C13	118.1
C8-C9-C10	121.3

C[C@H]1CCCC[C@@H]1c1ccccc1

bond	length (Å)
C1-C2	1.522
C2-C3	1.528
C3-C4	1.523
C4-C5	1.523
C5-C6	1.523
C6-C7	1.533
C7-C8	1.509
C8:C9	1.397
C9:C10	1.389
C10:C11	1.392
C11:C12	1.389
C12:C13	1.392
C7-C2	1.537
C13:C8	1.394

angle	value (degrees)
C1-C2-C3	110.7
C1-C2-C7	111.7
C3-C2-C7	110.2
C2-C3-C4	112.4
C3-C4-C5	110.6
C4-C5-C6	110.7
C5-C6-C7	111.8
C6-C7-C8	110.7
C6-C7-C2	110.9
C8-C7-C2	112.8
C7-C8-C9	121.0
C7-C8-C13	120.8
C9-C8-C13	118.2
C8-C9-C10	120.9

N#C[C@@H]1C=C[C@@H](c2cccs2)C=C1

bond	length (Å)
N1#C2	1.156
C2-C3	1.473
C3-C4	1.505
C4=C5	1.330
C5-C6	1.502
C6-C7	1.507
C7:C8	1.367
C8:C9	1.423
C9:C10	1.364
C10:S11	1.713
C6-C12	1.502
C12=C13	1.330
C13-C3	1.505
S11:C7	1.722

angle	value (degrees)
N1-C2-C3	180.0
C2-C3-C4	110.2
C2-C3-C13	110.2
C4-C3-C13	113.0
C3-C4-C5	123.1
C4-C5-C6	124.3
C5-C6-C7	111.2
C5-C6-C12	112.1
C7-C6-C12	111.2
C6-C7-C8	127.9
C6-C7-S11	121.2
C8-C7-S11	110.9
C7-C8-C9	113.0
C8-C9-C10	112.2